Isomers of C11H13NO2 (calculated, gas phase, 298.15 K, ±0.01 eV)

isomer,enthalpy above the lowest of these (eV)
CC(=O)O[C@H]1C[C@@H]1c1ccc(N)cc1,0.000
CC(=O)O[C@H]1C[C@H]1c1ccc(N)cc1,0.003